## Acidities of C#CCC(=S)C(C)=O, calculated (isolated molecules, 298.15 K, from a machine-learned potential, ±0.5 kcal/mol)

| ion formed | atom | deprotonation enthalpy (kcal/mol) |
| --- | --- | --- |
| C#CCC(=S)C([CH2-])=O | C | 351.8 |
| [C-]#CCC(=S)C(C)=O | C | 365.2 |